Reaction enthalpies from bond strengths, calculated (isolated molecules, 298.15 K, bond dissociation enthalpies in kcal/mol, ±0.7 kcal/mol)

C=CCNC=Cc1ccc([N+](=O)[O-])cc1 + BrBr -> C=CCNC=CBr + O=[N+]([O-])c1ccc(Br)cc1: ΔH 1.1 kcal/mol
  broken: C-C in C=CCNC=Cc1ccc([N+](=O)[O-])cc1 120.2, Br-Br in BrBr 46.0
  formed: C-Br in C=CCNC=CBr 83.3, C-Br in O=[N+]([O-])c1ccc(Br)cc1 81.8

CCOc1nscc1OC(=O)c1cnc([N+](=O)[O-])nc1 + Cl -> CC(Cl)Oc1nscc1OC(=O)c1cnc([N+](=O)[O-])nc1 + [H][H]: ΔH 13.5 kcal/mol
  broken: C-H in CCOc1nscc1OC(=O)c1cnc([N+](=O)[O-])nc1 98.0, Cl-H in Cl 103.0
  formed: C-Cl in CC(Cl)Oc1nscc1OC(=O)c1cnc([N+](=O)[O-])nc1 83.4, H-H in [H][H] 104.1